# Calculated conformers (isolated molecules, atoms numbered as in the SMILES, hydrogens last, ±0.1 kcal/mol)

## C=CC/C=C\C(=O)OCOC(C)=O

conformer: shape | relative energy (kcal/mol)
- 1: C1-C2-C3-C4 113°; C2-C3-C4-C5 93°; C4-C5-C6-O7 -13°; C5-C6-O8-C9 -178°; C6-O8-C9-O10 82° | 0.00
- 2: C1-C2-C3-C4 -14°; C2-C3-C4-C5 119°; C4-C5-C6-O7 1°; C5-C6-O8-C9 -178°; C6-O8-C9-O10 83° | 0.39
- 3: C1-C2-C3-C4 -13°; C2-C3-C4-C5 115°; C4-C5-C6-O7 13°; C5-C6-O8-C9 177°; C6-O8-C9-O10 -79° | 0.44
- 4: C1-C2-C3-C4 -116°; C2-C3-C4-C5 103°; C4-C5-C6-O7 -3°; C5-C6-O8-C9 -178°; C6-O8-C9-O10 84° | 0.52
- 5: C1-C2-C3-C4 113°; C2-C3-C4-C5 95°; C4-C5-C6-O7 -12°; C5-C6-O8-C9 178°; C6-O8-C9-O10 180° | 0.90

## C=CC/C=C/C(=O)OC[S@@](C)=O

- 1: C1-C2-C3-C4 117°; C2-C3-C4-C5 -8°; C4-C5-C6-O7 1°; C5-C6-O8-C9 -180°; C6-O8-C9-S10 105° | 0.00
- 2: C1-C2-C3-C4 117°; C2-C3-C4-C5 -10°; C4-C5-C6-O7 -2°; C5-C6-O8-C9 -180°; C6-O8-C9-S10 87° | 0.11
- 3: C1-C2-C3-C4 -116°; C2-C3-C4-C5 9°; C4-C5-C6-O7 -1°; C5-C6-O8-C9 -180°; C6-O8-C9-S10 87° | 0.14
- 4: C1-C2-C3-C4 -11°; C2-C3-C4-C5 118°; C4-C5-C6-O7 -1°; C5-C6-O8-C9 -180°; C6-O8-C9-S10 87° | 0.41
- 5: C1-C2-C3-C4 117°; C2-C3-C4-C5 117°; C4-C5-C6-O7 -1°; C5-C6-O8-C9 -180°; C6-O8-C9-S10 87° | 0.42

## C=CC/C=C/C(=O)OCSC

- 1: C1-C2-C3-C4 -117°; C2-C3-C4-C5 -117°; C4-C5-C6-O7 0°; C5-C6-O8-C9 179°; C6-O8-C9-S10 -98° | 0.00
- 2: C1-C2-C3-C4 11°; C2-C3-C4-C5 -119°; C4-C5-C6-O7 175°; C5-C6-O8-C9 178°; C6-O8-C9-S10 -98° | 0.49
- 3: C1-C2-C3-C4 116°; C2-C3-C4-C5 -9°; C4-C5-C6-O7 -1°; C5-C6-O8-C9 -179°; C6-O8-C9-S10 -178° | 0.52
- 4: C1-C2-C3-C4 -116°; C2-C3-C4-C5 9°; C4-C5-C6-O7 -1°; C5-C6-O8-C9 -178°; C6-O8-C9-S10 -180° | 0.58
- 5: C1-C2-C3-C4 -10°; C2-C3-C4-C5 118°; C4-C5-C6-O7 1°; C5-C6-O8-C9 179°; C6-O8-C9-S10 179° | 0.76

## C=CC/C=C\C(=O)OCSC

- 1: C1-C2-C3-C4 -14°; C2-C3-C4-C5 110°; C4-C5-C6-O7 -3°; C5-C6-O8-C9 179°; C6-O8-C9-S10 -101° | 0.00
- 2: C1-C2-C3-C4 113°; C2-C3-C4-C5 96°; C4-C5-C6-O7 -12°; C5-C6-O8-C9 -179°; C6-O8-C9-S10 178° | 0.35
- 3: C1-C2-C3-C4 -114°; C2-C3-C4-C5 -93°; C4-C5-C6-O7 11°; C5-C6-O8-C9 -179°; C6-O8-C9-S10 180° | 0.36
- 4: C1-C2-C3-C4 113°; C2-C3-C4-C5 89°; C4-C5-C6-O7 -8°; C5-C6-O8-C9 179°; C6-O8-C9-S10 -175° | 0.37

## C=CC/C=C/C(=O)OCc1ccc(C)cc1

- 1: C1-C2-C3-C4 118°; C2-C3-C4-C5 -9°; C4-C5-C6-O7 -1°; C5-C6-O8-C9 -178°; C6-O8-C9-C10 85° | 0.00
- 2: C1-C2-C3-C4 -116°; C2-C3-C4-C5 9°; C4-C5-C6-O7 0°; C5-C6-O8-C9 -179°; C6-O8-C9-C10 89° | 0.01
- 3: C1-C2-C3-C4 -117°; C2-C3-C4-C5 12°; C4-C5-C6-O7 3°; C5-C6-O8-C9 -178°; C6-O8-C9-C10 87° | 0.01
- 4: C1-C2-C3-C4 117°; C2-C3-C4-C5 -12°; C4-C5-C6-O7 -2°; C5-C6-O8-C9 -179°; C6-O8-C9-C10 174° | 0.63
- 5: C1-C2-C3-C4 117°; C2-C3-C4-C5 116°; C4-C5-C6-O7 -1°; C5-C6-O8-C9 180°; C6-O8-C9-C10 180° | 0.73

## C=CC/C=C/C(=O)OCc1ccco1

- 1: C1-C2-C3-C4 116°; C2-C3-C4-C5 -10°; C4-C5-C6-O7 -1°; C5-C6-O8-C9 178°; C6-O8-C9-C10 -82° | 0.00
- 2: C1-C2-C3-C4 10°; C2-C3-C4-C5 -118°; C4-C5-C6-O7 0°; C5-C6-O8-C9 178°; C6-O8-C9-C10 -82° | 0.16
- 3: C1-C2-C3-C4 10°; C2-C3-C4-C5 -118°; C4-C5-C6-O7 0°; C5-C6-O8-C9 -179°; C6-O8-C9-C10 82° | 0.18
- 4: C1-C2-C3-C4 117°; C2-C3-C4-C5 119°; C4-C5-C6-O7 -177°; C5-C6-O8-C9 -178°; C6-O8-C9-C10 81° | 0.58
- 5: C1-C2-C3-C4 116°; C2-C3-C4-C5 115°; C4-C5-C6-O7 -2°; C5-C6-O8-C9 -180°; C6-O8-C9-C10 178° | 0.80